Enthalpies of homolysis, computed (isolated molecules, 298.15 K, some bonds left out, machine-learned potential, ±2 kJ/mol)

CC(=Cc1ccc(C)cc1)c1ccccc1

bond,radicals formed,enthalpy of homolysis (kJ/mol)
C-H,[CH2]C(=Cc1ccc(C)cc1)c1ccccc1 + [H],352.6
C-H,[CH2]c1ccc(C=C(C)c2ccccc2)cc1 + [H],369.1
C-C,[CH3] + Cc1ccc(C=[C]c2ccccc2)cc1,383.4
C-H,CC(=[C]c1ccc(C)cc1)c1ccccc1 + [H],425.8
C-C,CC(=Cc1cc[c]cc1)c1ccccc1 + [CH3],432.3
C-H,CC(=Cc1[c]cc(C)cc1)c1ccccc1 + [H],464.3
C-C,C[C]=Cc1ccc(C)cc1 + [c]1ccccc1,465.4
C-H,CC(=Cc1ccc(C)cc1)c1[c]cccc1 + [H],467.3
C-H,CC(=Cc1c[c]c(C)cc1)c1ccccc1 + [H],470.0
C-H,CC(=Cc1ccc(C)cc1)c1c[c]ccc1 + [H],470.2
C-H,CC(=Cc1ccc(C)cc1)c1cc[c]cc1 + [H],472.0
C-C,[CH]=C(C)c1ccccc1 + Cc1cc[c]cc1,484.2

CC(=O)OOC(=O)CCCO

bond,radicals formed,enthalpy of homolysis (kJ/mol)
O-O,CC([O])=O + [O]C(=O)CCCO,151.5
C-O,CC(=O)O[O] + O=[C]CCCO,362.7
C-O,C[C]=O + [O]OC(=O)CCCO,364.4
C-C,[CH2]CC(=O)OOC(C)=O + [CH2]O,370.4
C-C,[CH2]C(=O)OOC(C)=O + [CH2]CO,371.0
C-H,CC(=O)OOC(=O)CC[CH]O + [H],393.7
C-O,[CH2]CCC(=O)OOC(C)=O + [OH],399.9
C-H,CC(=O)OOC(=O)[CH]CCO + [H],401.0
C-H,CC(=O)OOC(=O)C[CH]CO + [H],414.5
C-H,[CH2]C(=O)OOC(=O)CCCO + [H],415.5
O-H,CC(=O)OOC(=O)CCC[O] + [H],442.6

CC(C)N1CCC(C(N)=O)CC1

bond,radicals formed,enthalpy of homolysis (kJ/mol)
C-N,C[CH]C + NC(=O)C1CC[N]CC1,329.5
C-C,[CH3] + C[CH]N1CCC(C(N)=O)CC1,338.2
C-C,CC(C)N1CC[CH]CC1 + N[C]=O,360.4
C-H,CC(C)N1[CH]CC(C(N)=O)CC1 + [H],379.6
C-H,CC(C)N1CC[C](C(N)=O)CC1 + [H],384.5
C-H,C[C](C)N1CCC(C(N)=O)CC1 + [H],385.4
C-N,CC(C)N1CCC([C]=O)CC1 + [NH2],409.8
C-H,CC(C)N1C[CH]C(C(N)=O)CC1 + [H],419.5
C-H,[CH2]C(C)N1CCC(C(N)=O)CC1 + [H],423.4
N-H,CC(C)N1CCC(C([NH])=O)CC1 + [H],465.6

NC(=O)c1coc(Br)n1

bond,radicals formed,enthalpy of homolysis (kJ/mol)
C-Br,NC(=O)c1co[c]n1 + [Br],352.3
C-N,[NH2] + O=[C]c1coc(Br)n1,434.6
C-C,N[C]=O + Brc1n[c]co1,461.5
N-H,[NH]C(=O)c1coc(Br)n1 + [H],486.1
C-H,NC(=O)c1[c]oc(Br)n1 + [H],516.3